Computed bond strengths (gas phase, 298.15 K, some bonds left out, ±2 kJ/mol)

**CN1CCC2CC(C(F)F)CCC21COc1nncs1**

bond  radicals formed                           bond dissociation enthalpy (kJ/mol)
C-N   [CH3] + FC(F)C1CCC2(COc3nncs3)[N]CCC2C1   321
C-C   CN1CCC2C[CH]CCC21COc1nncs1 + F[CH]F       393
C-F   CN1CCC2CC([CH]F)CCC21COc1nncs1 + [F]      510
C-C   CN1CCC2CC(C(F)F)CC[C]21 + [CH2]Oc1nncs1   339
C-O   [CH2]C12CCC(C(F)F)CC1CCN2C + [O]c1nncs1   276
C-O   CN1CCC2CC(C(F)F)CCC21C[O] + [c]1nncs1     440
C-H   [CH2]N1CCC2CC(C(F)F)CCC21COc1nncs1 + [H]  384
C-H   CN1[CH]CC2CC(C(F)F)CCC21COc1nncs1 + [H]   379
C-H   CN1C[CH]C2CC(C(F)F)CCC21COc1nncs1 + [H]   409
C-H   CN1CC[C]2CC(C(F)F)CCC21COc1nncs1 + [H]    403
C-H   CN1CCC2[CH]C(C(F)F)CCC21COc1nncs1 + [H]   417
C-H   CN1CCC2C[C](C(F)F)CCC21COc1nncs1 + [H]    406
C-H   CN1CCC2CC([C](F)F)CCC21COc1nncs1 + [H]    427
C-H   CN1CCC2CC(C(F)F)[CH]CC21COc1nncs1 + [H]   413
C-H   CN1CCC2CC(C(F)F)C[CH]C21COc1nncs1 + [H]   416
C-H   CN1CCC2CC(C(F)F)CCC21[CH]Oc1nncs1 + [H]   411
C-H   CN1CCC2CC(C(F)F)CCC21COc1nn[c]s1 + [H]    477

**CN1CCC2CCCC21**

bond  radicals formed          bond dissociation enthalpy (kJ/mol)
C-N   [CH3] + C1CC2CC[N]C2C1   332
C-H   [CH2]N1CCC2CCCC21 + [H]  386
C-H   CN1[CH]CC2CCCC21 + [H]   384
C-H   CN1C[CH]C2CCCC21 + [H]   415
C-H   CN1CC[C]2CCCC21 + [H]    414
C-H   CN1CCC2[CH]CCC21 + [H]   411
C-H   CN1CCC2C[CH]CC21 + [H]   415
C-H   CN1CCC2CC[CH]C21 + [H]   418
C-H   CN1CCC2CCC[C]21 + [H]    392

**CN1CCCC([N+](=O)[O-])C1(C)C=NO**

bond  radicals formed                           bond dissociation enthalpy (kJ/mol)
C-N   [CH3] + CC1(C=NO)[N]CCCC1[N+](=O)[O-]     332
C-C   C[C]1C([N+](=O)[O-])CCCN1C + [CH]=NO      345
N-O   CN1CCCC([N+](=O)[O-])C1(C)C=[N] + [OH]    250
C-H   [CH2]N1CCCC([N+](=O)[O-])C1(C)C=NO + [H]  392
C-H   CN1[CH]CCC([N+](=O)[O-])C1(C)C=NO + [H]   391
C-H   CN1CC[CH]C([N+](=O)[O-])C1(C)C=NO + [H]   416
C-H   [CH2]C1(C=NO)C([N+](=O)[O-])CCCN1C + [H]  425
C-H   CN1CCCC([N+](=O)[O-])C1(C)[C]=NO + [H]    429
O-H   CN1CCCC([N+](=O)[O-])C1(C)C=N[O] + [H]    355

**CN1CCCCCC1**

bond  radicals formed       bond dissociation enthalpy (kJ/mol)
C-N   [CH3] + C1CCC[N]CC1   325
C-H   [CH2]N1CCCCCC1 + [H]  380
C-H   CN1[CH]CCCCC1 + [H]   374
C-H   CN1C[CH]CCCC1 + [H]   401
C-H   CN1CC[CH]CCC1 + [H]   402